Calculated heats of reaction (isolated molecules, 298.15 K, ±0.9 kcal/mol)

{"reaction": "C=Cc1cccc(CCc2ccccc2)c1 + [H][H] = CCc1cccc(CCc2ccccc2)c1", "delta_h_kcal_per_mol": -28.2}
{"reaction": "C=Cc1cccc(CCc2ccccc2)c1 + O[N+](=O)[O-] = C=Cc1cccc(CCc2cccc([N+](=O)[O-])c2)c1 + O", "delta_h_kcal_per_mol": -31.3}
{"reaction": "C=Cc1cccc(CCc2ccccc2)c1 + ClCl = C=Cc1cccc(CC(Cl)c2ccccc2)c1 + Cl", "delta_h_kcal_per_mol": -30.1}
{"reaction": "C=Cc1cccc(CCc2ccccc2)c1 + C = C=Cc1cccc(C)c1 + CCc1ccccc1", "delta_h_kcal_per_mol": 4.7}
{"reaction": "C=Cc1cccc(CCc2ccccc2)c1 + BrBr = BrCC(Br)c1cccc(CCc2ccccc2)c1", "delta_h_kcal_per_mol": -28.4}
{"reaction": "C=Cc1cccc(CCc2ccccc2)c1 + ClCl = C=Cc1cccc(C(Cl)Cc2ccccc2)c1 + Cl", "delta_h_kcal_per_mol": -29.9}
{"reaction": "C=Cc1cccc(CCc2ccccc2)c1 + C = C=C + Cc1cccc(CCc2ccccc2)c1", "delta_h_kcal_per_mol": 7.5}
{"reaction": "C=Cc1cccc(CCc2ccccc2)c1 + Br = CC(Br)c1cccc(CCc2ccccc2)c1", "delta_h_kcal_per_mol": -16.9}
{"reaction": "C(#CC1CCCc2cccnc2CC1)c1ccnnc1 + O[N+](=O)[O-] = O=[N+]([O-])c1cnncc1C#CC1CCCc2cccnc2CC1 + O", "delta_h_kcal_per_mol": -28.1}
{"reaction": "C(#CC1CCCc2cccnc2CC1)c1ccnnc1 + ClCl = Clc1ccnc2c1CCCC(C#Cc1ccnnc1)CC2 + Cl", "delta_h_kcal_per_mol": -29.2}
{"reaction": "C(#CC1CCCc2cccnc2CC1)c1ccnnc1 + ClCl = Clc1ccc2c(n1)CCC(C#Cc1ccnnc1)CCC2 + Cl", "delta_h_kcal_per_mol": -34.6}
{"reaction": "C(#CC1CCCc2cccnc2CC1)c1ccnnc1 + [H][H] = C(=CC1CCCc2cccnc2CC1)c1ccnnc1", "delta_h_kcal_per_mol": -43.0}
{"reaction": "C(#CC1CCCc2cccnc2CC1)c1ccnnc1 + ClCl = ClC1(C#Cc2ccnnc2)CCCc2cccnc2CC1 + Cl", "delta_h_kcal_per_mol": -29.8}
{"reaction": "C(#CC1CCCc2cccnc2CC1)c1ccnnc1 + C = C#CC1CCCc2cccnc2CC1 + Cc1ccnnc1", "delta_h_kcal_per_mol": 8.6}
{"reaction": "C(#CC1CCCc2cccnc2CC1)c1ccnnc1 + ClCl = ClC1CC(C#Cc2ccnnc2)CCCc2cccnc21 + Cl", "delta_h_kcal_per_mol": -30.1}
{"reaction": "C(#CC1CCCc2cccnc2CC1)c1ccnnc1 + C = C#Cc1ccnnc1 + CC1CCCc2cccnc2CC1", "delta_h_kcal_per_mol": 4.4}
{"reaction": "COC(=O)c1cc(C(C)(C)C)oc1SC + C = CC(C)C + COC(=O)c1cc(C)oc1SC", "delta_h_kcal_per_mol": 5.0}
{"reaction": "COC(=O)c1cc(C(C)(C)C)oc1SC + ClCl = COC(=O)c1cc(C(C)(C)C)oc1SCCl + Cl", "delta_h_kcal_per_mol": -26.2}
{"reaction": "COC(=O)c1cc(C(C)(C)C)oc1SC + C = CC + COC(=O)c1cc(C(C)C)oc1SC", "delta_h_kcal_per_mol": 5.5}
{"reaction": "COC(=O)c1cc(C(C)(C)C)oc1SC + ClCl = COC(=O)c1cc(C(C)(C)CCl)oc1SC + Cl", "delta_h_kcal_per_mol": -28.1}
{"reaction": "COC(=O)c1cc(C(C)(C)C)oc1SC + O[N+](=O)[O-] = COC(=O)c1c(SC)oc(C(C)(C)C)c1[N+](=O)[O-] + O", "delta_h_kcal_per_mol": -20.3}
{"reaction": "COC(=O)c1cc(C(C)(C)C)oc1SC + O = CO + CSc1oc(C(C)(C)C)cc1C(=O)O", "delta_h_kcal_per_mol": 4.7}
{"reaction": "COC(=O)c1cc(C(C)(C)C)oc1SC + OO = COC(=O)c1cc(C(C)(C)C)oc1S(C)=O + O", "delta_h_kcal_per_mol": -46.2}
{"reaction": "COC(=O)c1cc(C(C)(C)C)oc1SC + ClCl = COC(=O)c1c(SC)oc(C(C)(C)C)c1Cl + Cl", "delta_h_kcal_per_mol": -22.7}